## Reaction energies, computed (gas phase, 298.15 K, ±3 kJ/mol)

| reaction | heat of reaction (kJ/mol) | Gibbs energy of reaction (kJ/mol) |
| --- | --- | --- |
| Clc1ccc(C2CS2)c(Cl)c1 + Cl (hydrogen chloride) -> Clc1ccc(C2CS2)cc1 + ClCl (chlorine) | 121.0 | 118.1 |
| O=[N+]([O-])c1cc(C2CS2)ccc1Cl + O (water) -> Clc1ccc(C2CS2)cc1 + O[N+](=O)[O-] (nitric acid) | 97.1 | 91.1 |
| Clc1ccc(C2(Cl)CS2)cc1 + Cl (hydrogen chloride) -> Clc1ccc(C2CS2)cc1 + ClCl (chlorine) | 114.3 | 111.2 |
| O=S1CC1c1ccc(Cl)cc1 + O (water) -> Clc1ccc(C2CS2)cc1 + OO (hydrogen peroxide) | 214.2 | 207.9 |
| O=S1CC1OC(F)(F)F + O (water) -> FC(F)(F)OC1CS1 + OO (hydrogen peroxide) | 196.0 | 191.6 |
| FC(F)(F)OC1SC1Cl + Cl (hydrogen chloride) -> FC(F)(F)OC1CS1 + ClCl (chlorine) | 108.7 | 106.6 |
| FC(F)(F)OC1(Cl)CS1 + Cl (hydrogen chloride) -> FC(F)(F)OC1CS1 + ClCl (chlorine) | 99.0 | 95.2 |
| O=S1CC1F + O (water) -> FC1CS1 + OO (hydrogen peroxide) | 192.8 | 188.8 |
| FC1(Cl)CS1 + Cl (hydrogen chloride) -> FC1CS1 + ClCl (chlorine) | 109.7 | 107.1 |
| FC1SC1Cl + Cl (hydrogen chloride) -> FC1CS1 + ClCl (chlorine) | 110.9 | 109.3 |
| Fc1ccc(C2SC2Cl)cc1 + Cl (hydrogen chloride) -> Fc1ccc(C2CS2)cc1 + ClCl (chlorine) | 120.6 | 118.1 |
| Fc1ccc(C2(Cl)CS2)cc1 + Cl (hydrogen chloride) -> Fc1ccc(C2CS2)cc1 + ClCl (chlorine) | 114.7 | 111.6 |
| O=[N+]([O-])c1cc(F)ccc1C1CS1 + O (water) -> Fc1ccc(C2CS2)cc1 + O[N+](=O)[O-] (nitric acid) | 114.2 | 106.9 |
| Fc1ccc(C2CS2)cc1Cl + Cl (hydrogen chloride) -> Fc1ccc(C2CS2)cc1 + ClCl (chlorine) | 111.3 | 108.9 |
| NC(=O)C1CS1 -> N#CC1CS1 + O (water) | 93.0 | 45.5 |
| C#N (hydrogen cyanide) + CC1CS1 -> N#CC1CS1 + C (methane) | -17.5 | -16.2 |
| N#CC1SC1Cl + Cl (hydrogen chloride) -> N#CC1CS1 + ClCl (chlorine) | 106.5 | 104.9 |
| N#CC1CS1=O + O (water) -> N#CC1CS1 + OO (hydrogen peroxide) | 200.7 | 196.3 |
| N#Cc1ccc(C2CS2=O)cc1 + O (water) -> N#Cc1ccc(C2CS2)cc1 + OO (hydrogen peroxide) | 214.4 | 208.0 |
| N#Cc1ccc(C2CS2)cc1[N+](=O)[O-] + O (water) -> N#Cc1ccc(C2CS2)cc1 + O[N+](=O)[O-] (nitric acid) | 97.8 | 91.4 |
| N#Cc1ccc(C2CS2)c([N+](=O)[O-])c1 + O (water) -> N#Cc1ccc(C2CS2)cc1 + O[N+](=O)[O-] (nitric acid) | 109.0 | 102.0 |
| NC(=O)c1ccc(C2CS2)cc1 -> N#Cc1ccc(C2CS2)cc1 + O (water) | 73.9 | 26.4 |
| NC(=O)C1SC1Cl + Cl (hydrogen chloride) -> NC(=O)C1CS1 + ClCl (chlorine) | 105.8 | 103.7 |
| N (ammonia) + O=C(O)C1CS1 -> NC(=O)C1CS1 + O (water) | -13.4 | -13.0 |
| NC(=O)C1CS1=O + O (water) -> NC(=O)C1CS1 + OO (hydrogen peroxide) | 211.9 | 205.1 |
| CC1CS1 + NC=O (formamide) -> NC(=O)C1CS1 + C (methane) | -34.3 | -24.4 |
| NC1CS1=O + O (water) -> NC1CS1 + OO (hydrogen peroxide) | 211.3 | 206.5 |
| NC1SC1Cl + Cl (hydrogen chloride) -> NC1CS1 + ClCl (chlorine) | 116.3 | 114.1 |
| NC1(Cl)CS1 + Cl (hydrogen chloride) -> NC1CS1 + ClCl (chlorine) | 114.7 | 112.4 |